# Conformers (calculated, gas phase, atoms numbered as in the SMILES, hydrogens last, machine-learned potential, ±0.4 kJ/mol)

## OCC[C@H]1C[C@@H]2CCC[C@H]1C2

conformer	shape	ΔE (kJ/mol)
1	H12-O1-C2-C3 179°; O1-C2-C3-C4 62°; C2-C3-C4-C5 65°; C5 on C6 axial; C4 on C10 axial	0.0
2	H12-O1-C2-C3 179°; O1-C2-C3-C4 180°; C2-C3-C4-C5 67°; C5 on C6 axial; C4 on C10 axial	1.3
3	H12-O1-C2-C3 60°; O1-C2-C3-C4 177°; C2-C3-C4-C5 67°; C5 on C6 axial; C4 on C10 axial	1.7
4	H12-O1-C2-C3 179°; O1-C2-C3-C4 68°; C2-C3-C4-C5 163°; C5 on C6 axial; C4 on C10 axial	4.3
5	H12-O1-C2-C3 63°; O1-C2-C3-C4 -67°; C2-C3-C4-C5 76°; C5 on C6 axial; C4 on C10 axial	4.5

## S[C@H]1C[C@@H]2CCC[C@H]1C2

conformer	shape	ΔE (kJ/mol)
1	H10-S1-C2-C3 179°; C3 on C4 axial; C2 on C8 axial	0.0
2	H10-S1-C2-C3 -59°; C3 on C4 axial; C2 on C8 axial	2.5
3	H10-S1-C2-C3 178°	23.8
4	H10-S1-C2-C3 54°	26.6
5	H10-S1-C2-C3 -58°	26.9

## [SiH3][C@H]1C[C@@H]2CCC[C@H]1C2

conformer	shape	ΔE (kJ/mol)
1	C3 on C4 axial; C2 on C8 axial	0.0
2	differs in other angles	22.8

## c1cc([C@H]2C[C@H]3CCC[C@@H]2C3)ccn1

conformer	shape	ΔE (kJ/mol)
1	C2-C3-C4-C5 19°; C5 on C6 axial; C4 on C10 axial	0.0
2	C2-C3-C4-C5 -155°	21.9
3	C2-C3-C4-C5 -30°	23.9